# Tautomeric equilibria, computed (gas phase, 298.15 K, from a machine-learned potential, ±0.3 kcal/mol)

tautomer A                     tautomer B    ΔH (A to B) (kcal/mol)  ΔG (A to B) (kcal/mol)
3-hydroxypyridine (Oc1cccnc1)  O=C1C=NC=CC1  21.1                    20.3